# Bonds broken and formed (calculated, isolated molecules, 298.15 K, bond dissociation enthalpies in kcal/mol, ±0.5 kcal/mol)

FC1CCCCC1Cl + S → FC1CCCCC1S + Cl; broken C-Cl in FC1CCCCC1Cl 85.1, S-H in S 90.9; formed C-S in FC1CCCCC1S 75.6, Cl-H in Cl 103.0; ΔH 176.0 - 178.6 = -2.6 kcal/mol